## Conformers (calculated, gas phase, atoms numbered as in the SMILES, hydrogens last, ±0.1 kcal/mol)

### OCC[C@@H](O)Cl

conformer,shape,ΔE (kcal/mol)
1,H7-O1-C2-C3 -169°; O1-C2-C3-C4 59°; C2-C3-C4-O5 -65°; C3-C4-O5-H13 39°; hydrogen bond O5-H···O1 1.90 Å,0.00
2,H7-O1-C2-C3 76°; O1-C2-C3-C4 59°; C2-C3-C4-O5 -61°; C3-C4-O5-H13 41°; hydrogen bond O5-H···O1 1.93 Å,0.83
3,H7-O1-C2-C3 50°; O1-C2-C3-C4 -76°; C2-C3-C4-O5 60°; C3-C4-O5-H13 -178°; hydrogen bond O1-H···O5 2.05 Å,1.90
4,H7-O1-C2-C3 175°; O1-C2-C3-C4 -60°; C2-C3-C4-O5 176°; C3-C4-O5-H13 -176°,2.10
5,H7-O1-C2-C3 70°; O1-C2-C3-C4 62°; C2-C3-C4-O5 67°; C3-C4-O5-H13 -173°,2.67

### CN(C)[C@@H]1C[N@@]1B(O)O

conformer,shape,ΔE (kcal/mol)
1,C1-N2-C4-C5 -91°; C5-N6-B7-O8 127°; N6-B7-O8-H19 174°; N6-B7-O9-H20 0°,0.00
2,C1-N2-C4-C5 143°; C5-N6-B7-O8 139°; N6-B7-O8-H19 0°; N6-B7-O9-H20 -175°,0.38
3,C1-N2-C4-C5 -94°; C5-N6-B7-O8 128°; N6-B7-O8-H19 175°; N6-B7-O9-H20 -1°,1.66
4,C1-N2-C4-C5 -91°; C5-N6-B7-O8 135°; N6-B7-O8-H19 176°; N6-B7-O9-H20 -174°,3.11

### CSCCc1cccc(Br)c1

conformer,shape,ΔE (kcal/mol)
1,C1-S2-C3-C4 -90°; S2-C3-C4-C5 63°; C3-C4-C5-C6 -101°,0.00
2,C1-S2-C3-C4 -90°; S2-C3-C4-C5 63°; C3-C4-C5-C6 77°,0.07
3,C1-S2-C3-C4 -72°; S2-C3-C4-C5 -179°; C3-C4-C5-C6 89°,0.37
4,C1-S2-C3-C4 71°; S2-C3-C4-C5 179°; C3-C4-C5-C6 89°,0.44
5,C1-S2-C3-C4 180°; S2-C3-C4-C5 -180°; C3-C4-C5-C6 89°,0.62

### CC=C=CCc1ccc(C)cc1

conformer,shape,ΔE (kcal/mol)
1,C3-C4-C5-C6 -118°; C4-C5-C6-C7 67°,0.00
2,C3-C4-C5-C6 116°; C4-C5-C6-C7 105°,0.04
3,C3-C4-C5-C6 119°; C4-C5-C6-C7 100°,0.09
4,C3-C4-C5-C6 122°; C4-C5-C6-C7 108°,0.10
5,C3-C4-C5-C6 120°; C4-C5-C6-C7 -81°,0.19

### C#CCNC(=O)Nc1ccc(F)cc1

conformer,shape,ΔE (kcal/mol)
1,C2-C3-N4-C5 88°; C3-N4-C5-O6 14°; N4-C5-N7-C8 -176°; C5-N7-C8-C9 -15°,0.00
2,C2-C3-N4-C5 179°; C3-N4-C5-O6 10°; N4-C5-N7-C8 -178°; C5-N7-C8-C9 168°,0.04
3,C2-C3-N4-C5 174°; C3-N4-C5-O6 -8°; N4-C5-N7-C8 -7°; C5-N7-C8-C9 -127°,0.05
4,C2-C3-N4-C5 105°; C3-N4-C5-O6 18°; N4-C5-N7-C8 10°; C5-N7-C8-C9 -129°,0.35
5,C2-C3-N4-C5 79°; C3-N4-C5-O6 154°; N4-C5-N7-C8 -177°; C5-N7-C8-C9 -20°,0.50